Vibrations (calculated, isolated molecules, harmonic)

**C[Si](C)(C)[C@@H](O)[C@H](C=O)c1cc2n[nH]nc2nc1CO, C12H18N4O3Si**

Harmonic vibrations (cm^-1): 20, 40, 48, 74, 84, 85, 112, 122, 133, 147, 154, 161, 177, 190, 208, 211, 214, 231, 241, 284, 302, 317, 344, 358, 389, 397, 438, 470, 513, 526, 566, 585, 617, 648, 656, 679, 700, 705, 723, 726, 754, 768, 774, 797, 816, 824, 860, 864, 866, 890, 910, 925, 981, 992, 1026, 1049, 1064, 1109, 1130, 1170, 1173, 1197, 1221, 1226, 1256, 1279, 1286, 1288, 1295, 1315, 1351, 1359, 1372, 1388, 1402, 1410, 1417, 1437, 1456, 1458, 1462, 1468, 1470, 1478, 1487, 1513, 1541, 1585, 1658, 1758, 2969, 2989, 3024, 3030, 3030, 3069, 3082, 3102, 3108, 3109, 3112, 3120, 3124, 3127, 3196, 3652, 3786, 3832
Zero-point energy: 188.2 kcal/mol
Entropy at 298.15 K (vibrations below 60 cm^-1 counted as 60): 635.1 J/(mol K)
Rotational constants (GHz): 0.424, 0.232, 0.209

**C=C[C@@H](N/C=C\c1ccc(Cl)cc1)OC(C)=O, C13H14ClNO2**

Harmonic vibrations (cm^-1): 15, 32, 41, 54, 73, 92, 100, 130, 136, 180, 200, 220, 281, 303, 333, 349, 383, 400, 417, 463, 522, 555, 567, 609, 621, 640, 658, 696, 709, 741, 754, 812, 821, 848, 863, 914, 930, 962, 966, 970, 984, 993, 1021, 1031, 1033, 1066, 1074, 1106, 1121, 1128, 1199, 1205, 1229, 1269, 1297, 1315, 1317, 1335, 1350, 1410, 1419, 1427, 1433, 1453, 1480, 1487, 1511, 1539, 1609, 1644, 1700, 1704, 1790, 3067, 3092, 3143, 3157, 3179, 3182, 3183, 3185, 3193, 3208, 3211, 3213, 3252, 3566
Zero-point energy: 154.2 kcal/mol
Entropy at 298.15 K (vibrations below 60 cm^-1 counted as 60): 558.3 J/(mol K)
Rotational constants (GHz): 0.737, 0.186, 0.169

**c1nnc2c3c(c(N[C@@H]4CCCCSC4)cc2n1)CCCCC3, C18H24N4S**

Harmonic vibrations (cm^-1): 25, 33, 44, 62, 83, 100, 122, 156, 177, 182, 206, 231, 260, 268, 270, 295, 310, 325, 343, 356, 367, 382, 399, 440, 463, 472, 482, 510, 535, 546, 576, 586, 605, 646, 672, 682, 710, 757, 765, 793, 793, 808, 818, 838, 847, 862, 870, 889, 893, 926, 937, 942, 970, 970, 984, 1001, 1020, 1031, 1044, 1064, 1076, 1100, 1106, 1114, 1117, 1148, 1152, 1159, 1172, 1183, 1205, 1230, 1237, 1241, 1248, 1270, 1278, 1289, 1296, 1306, 1307, 1334, 1341, 1359, 1361, 1369, 1375, 1377, 1381, 1388, 1395, 1398, 1402, 1410, 1447, 1461, 1467, 1477, 1482, 1489, 1490, 1493, 1494, 1498, 1501, 1502, 1518, 1542, 1563, 1611, 1650, 3010, 3013, 3023, 3025, 3026, 3028, 3033, 3034, 3040, 3046, 3060, 3066, 3072, 3075, 3077, 3080, 3093, 3093, 3100, 3107, 3132, 3198, 3221, 3650
Zero-point energy: 252.8 kcal/mol
Entropy at 298.15 K (vibrations below 60 cm^-1 counted as 60): 604.7 J/(mol K)
Rotational constants (GHz): 0.388, 0.132, 0.108